Isomers, computed (gas phase, 298.15 K, ±0.5 kcal/mol)

C5H11NO3

isomer,enthalpy above the lowest of these (kcal/mol)
CC[C@@H](O)C(=O)OCN,0.0
C[C@@H](O)C(=O)OCCN,6.0
COC(=O)[C@@H](O)N(C)C,17.1
CO[C@@H]1OCC[C@H]1NO,59.9
ON[C@@H]1CCCOOC1,111.9

C8H8N2O2

isomer,enthalpy above the lowest of these (kcal/mol)
CC(=O)c1cc(C=O)nc(C)n1,0.0
C=Cc1nccc(OC(C)=O)n1,1.3
C=Cc1nccc(C(=O)OC)n1,8.2
C=Cc1ccnc(C(=O)OC)n1,11.5
O=C(O)c1ccc(C2CC2)nn1,22.8
C=Cc1ccc(C(=O)OC)nn1,31.2